Conformers (computed, isolated molecules, atoms numbered as in the SMILES, hydrogens last, ±0.1 kcal/mol)

O=S(=O)(N[C@@H]1CC[C@@H](Cl)C1)c1ccccc1CCc1ccccc1:

| conformer | shape | energy above the lowest (kcal/mol) |
| --- | --- | --- |
| 1 | O1-S2-N4-C5 175°; S2-N4-C5-C6 -91°; O1-S2-C11-C12 140°; C15-C16-C17-C18 -87°; C16-C17-C18-C19 -175° | 0.00 |
| 2 | O1-S2-N4-C5 -160°; S2-N4-C5-C6 -79°; O1-S2-C11-C12 131°; C15-C16-C17-C18 45°; C16-C17-C18-C19 66° | 0.58 |
| 3 | O1-S2-N4-C5 -36°; S2-N4-C5-C6 -162°; O1-S2-C11-C12 5°; C15-C16-C17-C18 21°; C16-C17-C18-C19 59° | 1.73 |
| 4 | O1-S2-N4-C5 -153°; S2-N4-C5-C6 -160°; O1-S2-C11-C12 -105°; C15-C16-C17-C18 -82°; C16-C17-C18-C19 -175° | 2.26 |
| 5 | O1-S2-N4-C5 -53°; S2-N4-C5-C6 -59°; O1-S2-C11-C12 173°; C15-C16-C17-C18 74°; C16-C17-C18-C19 62° | 2.48 |

O=S(=O)(N[C@@H]1CC[C@H](Cl)C1)c1ccccc1CCc1ccccc1:

| conformer | shape | energy above the lowest (kcal/mol) |
| --- | --- | --- |
| 1 | O1-S2-N4-C5 -112°; S2-N4-C5-C6 -161°; O1-S2-C11-C12 4°; C15-C16-C17-C18 86°; C16-C17-C18-C19 169° | 0.00 |
| 2 | O1-S2-N4-C5 -54°; S2-N4-C5-C6 -90°; O1-S2-C11-C12 7°; C15-C16-C17-C18 -87°; C16-C17-C18-C19 -176° | 1.18 |
| 3 | O1-S2-N4-C5 148°; S2-N4-C5-C6 -82°; O1-S2-C11-C12 106°; C15-C16-C17-C18 83°; C16-C17-C18-C19 175° | 1.53 |
| 4 | O1-S2-N4-C5 25°; S2-N4-C5-C6 -168°; O1-S2-C11-C12 -1°; C15-C16-C17-C18 -19°; C16-C17-C18-C19 -58° | 2.31 |
| 5 | O1-S2-N4-C5 -96°; S2-N4-C5-C6 -173°; O1-S2-C11-C12 -2°; C15-C16-C17-C18 87°; C16-C17-C18-C19 -60° | 2.62 |

O=S(=O)(N[C@@H]1CC[C@@H](OC(F)(F)F)[C@@H]1/C=N\O)c1nnns1:

| conformer | shape | energy above the lowest (kcal/mol) |
| --- | --- | --- |
| 1 | O1-S2-N4-C5 179°; S2-N4-C5-C6 -125°; C7-C8-O9-C10 -99°; C8-O9-C10-F11 177°; C8-C14-C15-N16 -48°; hydrogen bond N4-H···O17 1.95 Å | 0.00 |
| 2 | O1-S2-N4-C5 -159°; S2-N4-C5-C6 -159°; C7-C8-O9-C10 -94°; C8-O9-C10-F11 58°; C8-C14-C15-N16 -60°; hydrogen bond N4-H···O17 2.12 Å | 1.22 |
| 3 | O1-S2-N4-C5 -39°; S2-N4-C5-C6 -93°; C7-C8-O9-C10 -153°; C8-O9-C10-F11 59°; C8-C14-C15-N16 -61°; hydrogen bond N4-H···O17 2.14 Å | 1.53 |
| 4 | O1-S2-N4-C5 179°; S2-N4-C5-C6 -86°; C7-C8-O9-C10 -147°; C8-O9-C10-F11 -176°; C8-C14-C15-N16 159°; hydrogen bond N4-H···O17 2.01 Å | 1.68 |
| 5 | O1-S2-N4-C5 -180°; S2-N4-C5-C6 -88°; C7-C8-O9-C10 -100°; C8-O9-C10-F11 55°; C8-C14-C15-N16 159°; hydrogen bond N4-H···O17 2.00 Å | 1.79 |